Reaction enthalpies from bond strengths, calculated (isolated molecules, 298.15 K, bond dissociation enthalpies in kJ/mol, machine-learned potential, ±2 kJ/mol)

CC(=O)c1cc2cccc(C(C)C)c2[nH]1 + chloromethane, CCl -> ethane, CC + CC(=O)c1cc2cccc(C(C)Cl)c2[nH]1: ΔH -13 kJ/mol
  broken: C-C in CC(=O)c1cc2cccc(C(C)C)c2[nH]1 315, C-Cl in chloromethane, CCl 350
  formed: C-C in ethane, CC 377, C-Cl in CC(=O)c1cc2cccc(C(C)Cl)c2[nH]1 301

CN(C)COC(=O)C(O)F + hydrogen peroxide, OO -> O=C(O)C(O)F + CN(C)COO: ΔH -11 kJ/mol
  broken: C-O in CN(C)COC(=O)C(O)F 429, O-O in hydrogen peroxide, OO 210
  formed: C-O in O=C(O)C(O)F 463, O-O in CN(C)COO 187

CSCCCC(=O)O + hydrogen sulfide, S -> methanethiol, CS + O=C(O)CCCS: ΔH 13 kJ/mol
  broken: C-S in CSCCCC(=O)O 307, S-H in hydrogen sulfide, S 380
  formed: C-S in methanethiol, CS 311, S-H in O=C(O)CCCS 363